Calculated reaction thermochemistry (isolated molecules, 298.15 K, from a machine-learned potential, ±4 kJ/mol)

reaction: type, reaction enthalpy (kJ/mol), ΔG (kJ/mol)
- C=CCc1cc(Cc2ccc(Cl)cc2)ccc1[N+](=O)[O-] + O = C=CCc1cccc(Cc2ccc(Cl)cc2)c1 + O[N+](=O)[O-]: reverse of the nitration of the aromatic ring with nitric acid, 117.9, 110.1
- C=CC(Cl)c1cccc(Cc2ccc(Cl)cc2)c1 + Cl = C=CCc1cccc(Cc2ccc(Cl)cc2)c1 + ClCl: reverse of the chlorination of a saturated carbon, 119.7, 116.1